Conformers, calculated (gas phase, atoms numbered as in the SMILES, hydrogens last, from a machine-learned potential, ±0.4 kJ/mol):

C=C[C@H]1S[C@H](NC(=O)[C@@H]2Nc3nn[nH]c32)O[C@H]1CNN

{"conformer": "1", "shape": "C1-C2-C3-S4 119°; S4-C5-N6-C7 154°; C5-N6-C7-O8 -14°; N6-C7-C9-N10 -5°; O16-C17-C18-N19 -72°", "energy_above_the_lowest_kj_per_mol": 0.00}
{"conformer": "2", "shape": "C1-C2-C3-S4 120°; S4-C5-N6-C7 162°; C5-N6-C7-O8 -19°; N6-C7-C9-N10 -4°; O16-C17-C18-N19 -82°", "energy_above_the_lowest_kj_per_mol": 2.90}
{"conformer": "3", "shape": "C1-C2-C3-S4 121°; S4-C5-N6-C7 153°; C5-N6-C7-O8 -5°; N6-C7-C9-N10 -4°; O16-C17-C18-N19 -176°", "energy_above_the_lowest_kj_per_mol": 8.98}
{"conformer": "4", "shape": "C1-C2-C3-S4 -15°; S4-C5-N6-C7 152°; C5-N6-C7-O8 -6°; N6-C7-C9-N10 -4°; O16-C17-C18-N19 -165°", "energy_above_the_lowest_kj_per_mol": 16.50}
{"conformer": "5", "shape": "C1-C2-C3-S4 -12°; S4-C5-N6-C7 156°; C5-N6-C7-O8 -8°; N6-C7-C9-N10 0°; O16-C17-C18-N19 -178°", "energy_above_the_lowest_kj_per_mol": 19.00}

C=C[C@H]1S[C@@H](NC(=O)[C@H]2Nc3nn[nH]c32)O[C@@H]1CNN

{"conformer": "1", "shape": "C1-C2-C3-S4 -117°; S4-C5-N6-C7 -166°; C5-N6-C7-O8 16°; N6-C7-C9-N10 -6°; O16-C17-C18-N19 84°; hydrogen bond N20-H···N13 2.27 Å", "energy_above_the_lowest_kj_per_mol": 0.00}
{"conformer": "2", "shape": "C1-C2-C3-S4 116°; S4-C5-N6-C7 -131°; C5-N6-C7-O8 6°; N6-C7-C9-N10 1°; O16-C17-C18-N19 47°", "energy_above_the_lowest_kj_per_mol": 16.59}
{"conformer": "3", "shape": "C1-C2-C3-S4 0°; S4-C5-N6-C7 -135°; C5-N6-C7-O8 7°; N6-C7-C9-N10 3°; O16-C17-C18-N19 167°", "energy_above_the_lowest_kj_per_mol": 16.61}
{"conformer": "4", "shape": "C1-C2-C3-S4 118°; S4-C5-N6-C7 -141°; C5-N6-C7-O8 5°; N6-C7-C9-N10 3°; O16-C17-C18-N19 165°", "energy_above_the_lowest_kj_per_mol": 16.75}
{"conformer": "5", "shape": "C1-C2-C3-S4 -109°; S4-C5-N6-C7 -156°; C5-N6-C7-O8 14°; N6-C7-C9-N10 -5°; O16-C17-C18-N19 174°", "energy_above_the_lowest_kj_per_mol": 18.48}